Calculated positions (bohr) and forces (hartree/bohr, ±0.00018), distorted molecules. Atoms in the order of the SMILES, hydrogens last

# C#CCC(=O)OC(=O)CC(C)(C)C

Energy above the relaxed shape: 0.0072 hartree

atom x y z Fx Fy Fz
C1 1.301 5.929 1.256 0.0329 -0.0355 0.0411
C2 2.518 4.649 2.749 -0.0139 0.0184 -0.0242
C3 4.003 3.078 4.488 -0.0211 0.0257 0.0233
C4 2.395 1.088 5.783 0.0053 -0.0158 0.0071
O5 2.689 0.396 7.912 0.0019 0.0086 -0.0014
O6 0.474 -0.007 4.421 -0.0012 -0.0005 -0.0157
C7 0.873 -0.648 1.885 -0.0018 0.0036 0.0115
O8 2.942 -0.897 1.023 0.0025 -0.0004 0.0010
C9 -1.629 -0.939 0.618 0.0063 0.0093 -0.0200
C10 -1.590 -1.629 -2.216 0.0073 -0.0027 0.0019
C11 -0.259 -4.153 -2.595 -0.0152 -0.0053 -0.0092
C12 -4.330 -1.854 -3.116 0.0060 0.0084 -0.0037
C13 -0.193 0.397 -3.744 -0.0074 -0.0138 -0.0230
H14 0.297 7.031 0.002 -0.0138 0.0149 -0.0166
H15 5.489 2.150 3.520 0.0156 -0.0080 -0.0089
H16 4.760 4.284 6.052 -0.0032 -0.0119 -0.0145
H17 -2.741 -2.263 1.652 -0.0077 -0.0118 0.0102
H18 -2.541 0.883 0.849 -0.0041 0.0049 0.0015
H19 -0.341 -4.779 -4.568 -0.0003 0.0050 0.0014
H20 1.675 -4.046 -2.056 0.0150 -0.0007 0.0054
H21 -1.212 -5.613 -1.518 0.0002 -0.0041 0.0051
H22 -5.385 -3.264 -2.043 0.0015 -0.0012 -0.0023
H23 -5.270 -0.029 -2.869 -0.0019 -0.0021 -0.0022
H24 -4.317 -2.333 -5.141 -0.0039 0.0003 0.0077
H25 -0.308 -0.061 -5.823 0.0034 0.0020 0.0206
H26 1.768 0.559 -3.196 0.0032 -0.0007 0.0003
H27 -1.089 2.199 -3.537 -0.0056 0.0135 0.0036

# O=C(O)[C@H]1COC(=O)[C@H]1c1ccc(Cl)cc1

Energy above the relaxed shape: 0.0114 hartree

atom x y z Fx Fy Fz
O1 -0.319 4.174 2.825 0.0005 -0.0003 0.0005
C2 0.071 4.085 0.591 -0.0008 0.0007 -0.0012
O3 -1.479 5.130 -1.139 0.0008 -0.0006 0.0005
C4 2.289 2.826 -0.654 -0.0015 0.0019 0.0003
C5 4.289 1.945 1.219 -0.0055 -0.0108 -0.0160
O6 5.463 -0.171 -0.181 0.0630 0.0510 0.0934
C7 4.142 -1.058 -1.921 -0.0541 -0.0184 -0.0536
O8 4.822 -2.781 -3.206 -0.0002 -0.0145 -0.0144
C9 1.635 0.355 -2.061 -0.0068 -0.0011 -0.0062
C10 -0.462 -1.148 -0.838 0.0003 0.0003 0.0000
C11 -0.014 -2.762 1.198 -0.0006 0.0004 -0.0004
C12 -1.990 -4.046 2.356 0.0004 -0.0002 0.0002
C13 -4.432 -3.717 1.459 0.0000 -0.0002 0.0003
Cl14 -6.899 -5.313 2.891 0.0000 0.0001 -0.0001
C15 -4.922 -2.141 -0.578 -0.0008 -0.0001 -0.0001
C16 -2.931 -0.866 -1.714 -0.0001 0.0000 -0.0001
H17 -2.878 5.849 -0.213 -0.0003 0.0002 0.0001
H18 3.105 4.147 -2.010 -0.0001 -0.0002 0.0005
H19 3.430 1.259 2.955 0.0019 -0.0036 -0.0011
H20 5.682 3.383 1.662 0.0046 -0.0052 -0.0032
H21 1.172 0.695 -4.033 -0.0010 0.0006 0.0005
H22 1.890 -3.059 1.885 -0.0001 -0.0002 0.0000
H23 -1.642 -5.298 3.929 -0.0001 0.0000 0.0000
H24 -6.833 -1.928 -1.263 0.0002 0.0000 0.0000
H25 -3.302 0.363 -3.304 0.0001 0.0000 0.0001

# O[C@@H](CCF)[C@@H](O)c1ccc(Cl)cc1

Energy above the relaxed shape: 0.0158 hartree

atom x y z Fx Fy Fz
O1 -3.434 -4.081 2.308 0.0220 -0.0122 0.0180
C2 -1.846 -1.996 2.013 0.0278 -0.0069 -0.0173
C3 0.868 -2.822 2.768 0.0022 0.0370 -0.0001
C4 1.908 -5.111 1.535 -0.0224 -0.0177 -0.0091
F5 2.460 -4.593 -0.983 0.0032 -0.0013 -0.0061
C6 -2.042 -1.008 -0.696 -0.0022 -0.0210 -0.0191
O7 -4.740 -0.590 -1.049 0.0195 -0.0070 0.0219
C8 -0.547 1.380 -1.132 0.0218 -0.0277 -0.0161
C9 -1.338 3.627 -0.172 0.0214 0.0334 -0.0065
C10 0.070 5.907 -0.505 -0.0084 -0.0664 -0.0070
C11 2.283 5.665 -1.798 0.0204 0.0232 -0.0109
Cl12 4.086 8.448 -2.226 -0.0036 -0.0105 -0.0004
C13 3.158 3.411 -2.849 0.0127 0.0015 -0.0081
C14 1.759 1.243 -2.509 -0.0118 0.0046 0.0090
H15 -4.965 -3.657 1.544 -0.0284 0.0065 -0.0136
H16 -2.361 -0.431 3.205 -0.0060 0.0074 0.0109
H17 2.239 -1.187 2.488 -0.0185 -0.0187 0.0045
H18 0.775 -3.210 4.768 0.0017 -0.0006 0.0089
H19 0.456 -6.639 1.554 0.0138 0.0087 -0.0001
H20 3.638 -5.732 2.412 0.0047 -0.0024 0.0037
H21 -1.380 -2.568 -2.068 -0.0099 0.0240 0.0209
H22 -4.906 -0.139 -2.754 -0.0076 0.0066 -0.0227
H23 -3.045 3.660 0.812 -0.0264 0.0037 0.0149
H24 -0.586 7.598 0.192 -0.0107 0.0351 0.0143
H25 4.912 3.386 -3.979 -0.0120 0.0015 0.0106
H26 2.462 -0.530 -3.236 -0.0035 -0.0013 -0.0004